Relaxed molecules: calculated positions (Å); atoms in no particular order

12
C4H4O4
H 0.398 -0.198 2.690
C -0.491 -0.815 -1.191
O 0.846 -0.213 0.662
H 2.049 0.283 2.202
C 0.994 0.360 1.973
O -0.428 -2.004 -1.378
H 0.672 1.397 1.960
H -0.964 -0.344 -3.303
C -0.722 0.145 -2.348
O -1.364 0.243 0.752
O -0.598 1.334 -2.214
C -0.393 -0.188 0.192

Bonds of each atom but hydrogen, with their lengths:
C2: O6 1.205, C9 1.521, C12 1.522
O3: C5 1.438, C12 1.325
C5: H1 1.087, O3 1.438, H4 1.082, H7 1.086
O6: C2 1.205
C9: C2 1.521, H8 1.100, O11 1.203
O10: C12 1.201
O11: C9 1.203
C12: C2 1.522, O3 1.325, O10 1.201

Double bonds: C2=O6, C9=O11, O10=C12

SMILES: COC(=O)C(=O)C=O

Atoms in the order of the SMILES: C5, O3, C12, O10, C2, O6, C9, O11

26
C11H13ClO
C 0.185 -0.253 -2.688
H 1.849 0.501 4.720
H 1.008 2.278 3.130
H -2.580 0.190 1.220
C -1.781 -0.018 -1.295
H 0.873 -0.991 0.560
H 1.958 -0.858 -1.642
Cl 3.038 -0.106 2.796
H 1.762 0.427 -3.980
C -1.060 -0.407 -0.171
H -2.829 0.236 -1.199
C 0.698 1.245 3.068
C -1.166 0.051 -2.541
H 1.148 -1.172 -4.375
H -0.977 1.719 1.856
H -2.149 -1.520 1.313
O -0.866 -0.314 2.261
C -1.749 -0.520 1.165
H 0.198 0.258 -4.777
C 0.859 -0.178 -4.030
C 0.293 -0.711 -0.308
C 0.904 -0.629 -1.553
H 1.000 -0.744 3.780
H -1.742 0.355 -3.405
C -0.397 0.955 2.364
C 1.520 0.204 3.729

Bonds of each atom but hydrogen, with their lengths:
C1: C13 1.393, C20 1.504, C22 1.395
C5: C10 1.391, H11 1.083, C13 1.391
Cl8: C26 1.809
C10: C5 1.391, C18 1.507, C21 1.393
C12: H3 1.080, C25 1.334, C26 1.482
C13: C1 1.393, C5 1.391, H24 1.082
O17: C18 1.422, C25 1.357
C18: H4 1.094, C10 1.507, H16 1.087, O17 1.422
C20: C1 1.504, H9 1.088, H14 1.091, H19 1.089
C21: H6 1.081, C10 1.393, C22 1.389
C22: C1 1.395, H7 1.082, C21 1.389
C25: C12 1.334, H15 1.085, O17 1.357
C26: H2 1.086, Cl8 1.809, C12 1.482, H23 1.082

Double bond: C12=C25
Aromatic bonds: C1:C13, C1:C22, C5:C10, C5:C13, C10:C21, C21:C22

C25=C12 Z: O17 and C26 on the same side

SMILES: Cc1ccc(CO/C=C\CCl)cc1

Atoms in the order of the SMILES: C20, C1, C13, C5, C10, C18, O17, C25, C12, C26, Cl8, C21, C22

17
C6H8ClFO
C 1.272 1.742 -0.785
C -2.128 -0.227 0.546
H 1.244 2.817 -0.698
H 2.266 0.095 -1.781
Cl -2.713 -0.688 -1.089
C -0.767 -0.786 0.799
H -2.850 -0.610 1.259
F 2.977 1.920 -2.327
C -0.551 -1.689 1.754
C 0.338 -0.290 -0.079
H -2.119 0.858 0.564
H 0.442 -2.067 1.953
H 0.153 -0.579 -1.119
O 0.363 1.129 0.010
H 1.297 -0.702 0.242
C 2.138 1.150 -1.605
H -1.362 -2.075 2.354

Bonds of each atom but hydrogen, with their lengths:
C1: H3 1.079, O14 1.354, C16 1.331
C2: Cl5 1.797, C6 1.493, H7 1.085, H11 1.085
Cl5: C2 1.797
C6: C2 1.493, C9 1.332, C10 1.496
F8: C16 1.348
C9: C6 1.332, H12 1.081, H17 1.080
C10: C6 1.496, H13 1.095, O14 1.422, H15 1.092
O14: C1 1.354, C10 1.422
C16: C1 1.331, H4 1.077, F8 1.348

Double bonds: C1=C16, C6=C9

C1=C16 E: O14 and F8 on opposite sides

SMILES: C=C(CCl)CO/C=C/F

Atoms in the order of the SMILES: C9, C6, C2, Cl5, C10, O14, C1, C16, F8

31
C10H18O3
H 1.481 -2.857 -0.606
H -1.182 2.849 0.675
H -1.012 1.813 2.775
H 0.183 1.727 -1.125
H 1.251 4.698 3.980
O 0.458 3.509 2.550
H 1.225 3.352 0.633
C -0.476 2.056 0.952
C 0.412 -3.017 -0.462
H 1.056 -2.783 -3.121
C -0.207 1.218 -0.250
C -0.106 -0.846 -1.567
H -0.559 -2.460 -3.732
H 0.225 -4.091 -0.479
H 2.099 4.764 2.419
H -2.487 -2.080 -2.113
H -2.213 -2.159 -0.369
H -0.812 -0.621 0.541
C -1.894 -2.557 -1.332
H -2.114 -3.625 -1.344
O 0.356 -0.278 -2.538
C 0.800 2.726 1.427
C 1.593 4.110 3.134
H 2.301 3.352 3.482
H -0.216 -4.002 -2.932
H 0.139 -2.644 0.524
H 1.532 1.959 1.704
O -1.020 1.262 1.986
C -0.004 -2.933 -2.924
C -0.415 -0.098 -0.315
C -0.396 -2.344 -1.576

Bonds of each atom but hydrogen, with their lengths:
O6: C22 1.411, C23 1.411
C8: H2 1.097, C11 1.490, C22 1.517, O28 1.413
C9: H1 1.090, H14 1.090, H26 1.089, C31 1.532
C11: H4 1.085, C8 1.490, C30 1.334
C12: O21 1.216, C30 1.491, C31 1.526
C19: H16 1.090, H17 1.090, H20 1.090, C31 1.533
O21: C12 1.216
C22: O6 1.411, H7 1.097, C8 1.517, H27 1.096
C23: H5 1.086, O6 1.411, H15 1.093, H24 1.094
O28: H3 0.962, C8 1.413
C29: H10 1.089, H13 1.088, H25 1.090, C31 1.522
C30: C11 1.334, C12 1.491, H18 1.079
C31: C9 1.532, C12 1.526, C19 1.533, C29 1.522

Double bonds: C11=C30, C12=O21

C8 [C@H]: H2, O28, C11 anticlockwise seen from C22
C11=C30 E: C8 and C12 on opposite sides

SMILES: COC[C@H](O)/C=C/C(=O)C(C)(C)C

Atoms in the order of the SMILES: C23, O6, C22, C8, O28, C11, C30, C12, O21, C31, C9, C29, C19

28
C8H18OSi
H 2.279 -0.553 -2.998
H 3.135 1.660 -0.825
H 2.038 -1.645 -1.636
H 0.853 -1.016 1.322
C 1.556 -0.885 -2.252
H -0.715 0.784 0.609
H -0.536 1.494 -2.972
Si 0.956 0.548 -1.219
H -0.880 -2.588 2.229
H -0.149 2.713 -1.751
H 0.722 -1.357 -2.774
C 0.256 1.883 -2.330
H -1.918 0.359 -1.308
H -0.574 -0.398 3.472
H -2.659 0.812 3.729
C 2.348 1.251 -0.189
H 1.995 2.054 0.459
C -0.065 -1.239 0.770
C -1.405 -0.611 2.804
O -1.598 -0.416 -0.843
H 0.153 -2.079 0.108
H -2.089 -1.827 1.199
H 1.031 2.285 -2.984
H 2.802 0.487 0.444
C -1.168 -1.647 1.753
C -0.436 -0.031 -0.074
H -3.387 -0.114 2.303
C -2.542 0.068 2.954

Bonds of each atom but hydrogen, with their lengths:
C5: H1 1.091, H3 1.091, Si8 1.866, H11 1.091
Si8: C5 1.866, C12 1.873, C16 1.869, C26 1.893
C12: H7 1.091, Si8 1.873, H10 1.090, H23 1.091
C16: H2 1.091, Si8 1.869, H17 1.091, H24 1.091
C18: H4 1.094, H21 1.091, C25 1.533, C26 1.520
C19: H14 1.087, C25 1.495, C28 1.333
O20: H13 0.959, C26 1.446
C25: H9 1.093, C18 1.533, C19 1.495, H22 1.090
C26: H6 1.099, Si8 1.893, C18 1.520, O20 1.446
C28: H15 1.081, C19 1.333, H27 1.082

Double bond: C19=C28

C26 [C@H]: H6, O20, Si8 anticlockwise seen from C18

SMILES: C=CCC[C@H](O)[Si](C)(C)C

Atoms in the order of the SMILES: C28, C19, C25, C18, C26, O20, Si8, C12, C16, C5

23
C8H10O4S
C 1.312 -1.581 -1.329
H -0.465 -2.721 -1.331
H 1.805 -2.192 -2.071
S -2.222 -0.432 -0.538
H 0.215 2.195 2.205
C 0.274 0.115 1.897
C 2.996 2.015 0.619
O 0.088 0.016 0.557
O -2.796 0.373 0.497
C 0.079 -1.877 -0.926
H 1.850 -0.738 -0.922
C -1.719 0.630 -1.853
H -0.983 -1.711 0.943
O -2.939 -1.547 -1.082
O -0.088 -0.701 2.693
H -1.229 0.042 -2.622
C 0.974 1.410 2.243
C -0.663 -1.092 0.102
H -2.637 1.075 -2.231
H -1.059 1.395 -1.453
C 2.075 1.743 1.345
H 3.810 2.261 -0.017
H 1.318 1.327 3.270

Bonds of each atom but hydrogen, with their lengths:
C1: H3 1.080, C10 1.331, H11 1.080
S4: O9 1.431, C12 1.764, O14 1.433, C18 1.810
C6: O8 1.356, O15 1.196, C17 1.512
C7: C21 1.204, H22 1.062
O8: C6 1.356, C18 1.414
O9: S4 1.431
C10: C1 1.331, H2 1.083, C18 1.491
C12: S4 1.764, H16 1.085, H19 1.088, H20 1.087
O14: S4 1.433
O15: C6 1.196
C17: H5 1.093, C6 1.512, C21 1.459, H23 1.086
C18: S4 1.810, O8 1.414, C10 1.491, H13 1.092
C21: C7 1.204, C17 1.459

Double bonds: C1=C10, S4=O9, S4=O14, C6=O15
Triple bond: C7#C21

C18 [C@H]: H13, C10, S4 anticlockwise seen from O8

SMILES: C#CCC(=O)O[C@H](C=C)S(C)(=O)=O

Atoms in the order of the SMILES: C7, C21, C17, C6, O15, O8, C18, C10, C1, S4, C12, O9, O14

28
C12H12N2O2
H -1.370 -1.429 -2.811
C 2.149 -0.682 2.199
H -1.873 -2.583 -0.668
H -0.571 2.017 1.708
O -0.651 1.613 -2.471
H 1.803 2.682 1.890
H -1.093 0.416 -0.497
O -1.824 -1.694 1.144
C -0.857 0.545 -3.015
H -1.396 1.085 -4.995
C -1.622 -0.487 1.857
C -0.172 -0.081 1.934
C 0.817 -1.049 2.105
H 2.919 -1.429 2.327
C 0.189 1.261 1.862
H 0.537 -2.093 2.148
C -1.670 -1.625 -0.209
H -2.218 0.317 1.415
N 4.997 1.356 2.294
C 3.882 1.050 2.219
H -2.006 -0.688 2.855
H -1.002 -0.639 -4.840
C -1.322 -0.549 -0.917
H 0.278 0.586 -4.804
N -1.203 -0.575 -2.312
C -0.744 0.364 -4.507
C 2.503 0.668 2.128
C 1.520 1.643 1.959

Bonds of each atom but hydrogen, with their lengths:
C2: C13 1.385, H14 1.080, C27 1.397
O5: C9 1.216
O8: C11 1.416, C17 1.363
C9: O5 1.216, N25 1.367, C26 1.507
C11: O8 1.416, C12 1.508, H18 1.094, H21 1.088
C12: C11 1.508, C13 1.394, C15 1.392
C13: C2 1.385, C12 1.394, H16 1.082
C15: H4 1.083, C12 1.392, C28 1.388
C17: H3 1.082, O8 1.363, C23 1.334
N19: C20 1.159
C20: N19 1.159, C27 1.434
C23: H7 1.077, C17 1.334, N25 1.400
N25: H1 1.003, C9 1.367, C23 1.400
C26: C9 1.507, H10 1.088, H22 1.088, H24 1.087
C27: C2 1.397, C20 1.434, C28 1.395
C28: H6 1.079, C15 1.388, C27 1.395

Double bonds: O5=C9, C17=C23
Triple bond: N19#C20
Aromatic bonds: C2:C13, C2:C27, C12:C13, C12:C15, C15:C28, C27:C28

C23=C17 E: N25 and O8 on opposite sides

SMILES: CC(=O)N/C=C/OCc1ccc(C#N)cc1

Atoms in the order of the SMILES: C26, C9, O5, N25, C23, C17, O8, C11, C12, C13, C2, C27, C20, N19, C28, C15

27
C11H12ClNO2
H 0.515 0.551 4.138
H 1.603 -0.649 2.611
H -2.406 -0.449 -2.748
H 2.067 -3.420 -0.964
C 1.954 -2.340 -1.019
C 1.966 -1.784 0.381
C -1.990 0.175 -0.726
C -1.816 0.189 -2.108
C -0.292 1.848 -0.477
H 1.046 -2.096 -1.568
H 0.625 2.534 -2.300
H 0.214 -0.804 -0.013
C 0.793 -0.377 1.949
H 0.313 2.484 0.157
Cl -0.633 1.058 -4.371
H -1.587 1.947 1.981
C -1.382 0.944 1.602
C -0.869 1.040 -2.657
N 0.900 -0.989 0.695
C -1.230 0.994 0.106
H 2.812 -1.944 -1.557
O -0.200 0.947 3.636
C -0.181 0.447 2.353
H -2.247 0.332 1.868
C -0.105 1.877 -1.852
O 2.860 -2.024 1.173
H -2.724 -0.493 -0.292

Bonds of each atom but hydrogen, with their lengths:
C5: H4 1.087, C6 1.506, H10 1.089, H21 1.087
C6: C5 1.506, N19 1.366, O26 1.218
C7: C8 1.393, C20 1.393, H27 1.083
C8: H3 1.079, C7 1.393, C18 1.387
C9: H14 1.083, C20 1.396, C25 1.388
C13: H2 1.081, N19 1.399, C23 1.338
Cl15: C18 1.730
C17: H16 1.092, C20 1.505, C23 1.501, H24 1.092
C18: C8 1.387, Cl15 1.730, C25 1.390
N19: C6 1.366, H12 1.003, C13 1.399
C20: C7 1.393, C9 1.396, C17 1.505
O22: H1 0.959, C23 1.377
C23: C13 1.338, C17 1.501, O22 1.377
C25: C9 1.388, H11 1.079, C18 1.390
O26: C6 1.218

Double bonds: C6=O26, C13=C23
Aromatic bonds: C7:C8, C7:C20, C8:C18, C9:C20, C9:C25, C18:C25

C13=C23 E: N19 and O22 on opposite sides

SMILES: CC(=O)N/C=C(/O)Cc1ccc(Cl)cc1

Atoms in the order of the SMILES: C5, C6, O26, N19, C13, C23, O22, C17, C20, C7, C8, C18, Cl15, C25, C9